Effects of one substituent, calculated (gas phase, 298.15 K, machine-learned potential, ±0.5 kcal/mol):

Bond dissociation enthalpy:

{"substituent": "trimethylsilyl", "molecule": "C=CCCC(=N)OC[Si](C)(C)C", "product": "[CH2]CC=C + C[Si](C)(C)CO[C]=N", "bond_dissociation_enthalpy_kcal_per_mol": 93.9}
{"substituent": "dimethylamino", "molecule": "C=CCCC(=N)OCN(C)C", "product": "[CH2]CC=C + CN(C)CO[C]=N", "bond_dissociation_enthalpy_kcal_per_mol": 93.2}
{"substituent": "carboxy", "molecule": "C=CCCC(=N)OCC(=O)O", "product": "[CH2]CC=C + N=[C]OCC(=O)O", "bond_dissociation_enthalpy_kcal_per_mol": 96.7}
{"substituent": "H", "molecule": "C=CCCC(=N)OC", "product": "[CH2]CC=C + CO[C]=N", "bond_dissociation_enthalpy_kcal_per_mol": 94.5}
{"substituent": "methoxy", "molecule": "C=CCCC(=N)OCOC", "product": "[CH2]CC=C + COCO[C]=N", "bond_dissociation_enthalpy_kcal_per_mol": 94.2}
{"substituent": "cyanomethyl", "molecule": "C=CCCC(=N)OCCC#N", "product": "[CH2]CC=C + N#CCCO[C]=N", "bond_dissociation_enthalpy_kcal_per_mol": 96.7}

Oxime formation with NO:

{"substituent": "4-chlorophenyl", "molecule": "NCC(=O)Cc1ccc(Cl)cc1", "product": "NCC(Cc1ccc(Cl)cc1)=NO + O", "reaction_enthalpy_kcal_per_mol": -10.7}
{"substituent": "carboxy", "molecule": "NCC(=O)CC(=O)O", "product": "NCC(CC(=O)O)=NO + O", "reaction_enthalpy_kcal_per_mol": -11.8}
{"substituent": "tert-butyl", "molecule": "CC(C)(C)CC(=O)CN", "product": "CC(C)(C)CC(CN)=NO + O", "reaction_enthalpy_kcal_per_mol": -9.4}
{"substituent": "chloro", "molecule": "NCC(=O)CCl", "product": "NCC(CCl)=NO + O", "reaction_enthalpy_kcal_per_mol": -12.2}
{"substituent": "cyclopropyl", "molecule": "NCC(=O)CC1CC1", "product": "NCC(CC1CC1)=NO + O", "reaction_enthalpy_kcal_per_mol": -9.9}
{"substituent": "acetamido", "molecule": "CC(=O)NCC(=O)CN", "product": "CC(=O)NCC(CN)=NO + O", "reaction_enthalpy_kcal_per_mol": -10.3}
{"substituent": "acetoxy", "molecule": "CC(=O)OCC(=O)CN", "product": "CC(=O)OCC(CN)=NO + O", "reaction_enthalpy_kcal_per_mol": -9.1}
{"substituent": "H", "molecule": "CC(=O)CN", "product": "CC(CN)=NO + O", "reaction_enthalpy_kcal_per_mol": -10.1}
{"substituent": "dimethylamino", "molecule": "CN(C)CC(=O)CN", "product": "CN(C)CC(CN)=NO + O", "reaction_enthalpy_kcal_per_mol": -10.9}
{"substituent": "fluoro", "molecule": "NCC(=O)CF", "product": "NCC(CF)=NO + O", "reaction_enthalpy_kcal_per_mol": -10.4}
{"substituent": "bromo", "molecule": "NCC(=O)CBr", "product": "NCC(CBr)=NO + O", "reaction_enthalpy_kcal_per_mol": -12.1}
{"substituent": "ethyl", "molecule": "CCCC(=O)CN", "product": "CCCC(CN)=NO + O", "reaction_enthalpy_kcal_per_mol": -9.6}

Proton affinity:

{"substituent": "H", "molecule": "Nc1c[nH]cn1", "product": "Nc1c[nH]c[nH+]1", "proton_affinity_kcal_per_mol": 227.8}
{"substituent": "bromo", "molecule": "Nc1c[nH]c(Br)n1", "product": "Nc1c[nH]c(Br)[nH+]1", "proton_affinity_kcal_per_mol": 223.3}
{"substituent": "dimethylamino", "molecule": "CN(C)c1nc(N)c[nH]1", "product": "CN(C)c1[nH]cc(N)[nH+]1", "proton_affinity_kcal_per_mol": 237.9}
{"substituent": "tert-butyl", "molecule": "CC(C)(C)c1nc(N)c[nH]1", "product": "CC(C)(C)c1[nH]cc(N)[nH+]1", "proton_affinity_kcal_per_mol": 235.5}
{"substituent": "acetamido", "molecule": "CC(=O)Nc1nc(N)c[nH]1", "product": "CC(=O)Nc1[nH]cc(N)[nH+]1", "proton_affinity_kcal_per_mol": 228.5}
{"substituent": "isopropyl", "molecule": "CC(C)c1nc(N)c[nH]1", "product": "CC(C)c1[nH]cc(N)[nH+]1", "proton_affinity_kcal_per_mol": 234.4}
{"substituent": "vinyl", "molecule": "C=Cc1nc(N)c[nH]1", "product": "C=Cc1[nH]cc(N)[nH+]1", "proton_affinity_kcal_per_mol": 230.8}
{"substituent": "phenyl", "molecule": "Nc1c[nH]c(-c2ccccc2)n1", "product": "Nc1c[nH]c(-c2ccccc2)[nH+]1", "proton_affinity_kcal_per_mol": 233.4}
{"substituent": "methylthio", "molecule": "CSc1nc(N)c[nH]1", "product": "CSc1[nH]cc(N)[nH+]1", "proton_affinity_kcal_per_mol": 229.8}
{"substituent": "benzyl", "molecule": "Nc1c[nH]c(Cc2ccccc2)n1", "product": "Nc1c[nH]c(Cc2ccccc2)[nH+]1", "proton_affinity_kcal_per_mol": 235.7}
{"substituent": "ethynyl", "molecule": "C#Cc1nc(N)c[nH]1", "product": "C#Cc1[nH]cc(N)[nH+]1", "proton_affinity_kcal_per_mol": 227.4}
{"substituent": "formyl", "molecule": "Nc1c[nH]c(C=O)n1", "product": "Nc1c[nH]c(C=O)[nH+]1", "proton_affinity_kcal_per_mol": 218.5}